**Conformers (computed, isolated molecules, atoms numbered as in the SMILES, hydrogens last, machine-learned potential, ±0.1 kcal/mol)**

CNc1cccn1C(F)F

conformer: shape, ΔE (kcal/mol)
1: C1-N2-C3-C4 -5°; C6-N7-C8-F9 17°, 0.00
2: C1-N2-C3-C4 91°; C6-N7-C8-F9 39°, 0.15
3: C1-N2-C3-C4 -86°; C6-N7-C8-F9 -114°, 2.89
4: C1-N2-C3-C4 101°; C6-N7-C8-F9 69°, 3.28

CNc1cccnc1

1: C1-N2-C3-C4 -18°, 0.00
2: C1-N2-C3-C4 164°, 0.34